# Computed geometry and vibrations (isolated molecules, Å, at the energy minimum)

## CSc1ccnc(Cl)c1, C6H6ClNS

Vibrational wavenumbers, cm⁻¹: 63, 150, 153, 198, 249, 288, 368, 413, 442, 449, 577, 697, 736, 750, 817, 836, 870, 977, 988, 989, 1004, 1110, 1136, 1178, 1264, 1309, 1359, 1403, 1478, 1489, 1496, 1579, 1618, 3050, 3143, 3153, 3186, 3204, 3237
Zero-point energy: 67.8 kcal/mol
Entropy at 298.15 K (vibrations below 60 cm^-1 counted as 60): 387.5 J/(mol K)
Rotational constants (GHz): 2.100, 0.752, 0.556

15
CSc1ccnc(Cl)c1
C 2.2766 -0.4729 -0.9335
H -2.5788 1.0860 0.3076
S -0.3751 1.7719 1.0116
H 3.3188 -0.4139 -1.2160
C 0.3664 -1.6658 -0.9704
C 0.3360 0.4465 0.1236
H 2.2623 1.4296 0.0476
Cl -0.4821 -3.0996 -1.4526
H -2.5530 2.0079 1.8196
H -1.3856 -0.8687 -0.0313
H -2.0959 0.2970 1.8367
C 1.6881 0.5564 -0.2274
C -0.3457 -0.7022 -0.2587
N 1.6331 -1.5885 -1.3137
C -2.0650 1.2163 1.2568

## CSc1ccncc1, C6H7NS

Vibrational wavenumbers, cm⁻¹: 62, 172, 204, 244, 336, 384, 421, 500, 674, 710, 740, 756, 811, 866, 972, 978, 988, 1001, 1006, 1091, 1115, 1140, 1247, 1254, 1347, 1366, 1439, 1478, 1494, 1517, 1591, 1624, 3050, 3142, 3153, 3171, 3175, 3197, 3218
Zero-point energy: 73.8 kcal/mol
Entropy at 298.15 K (vibrations below 60 cm^-1 counted as 60): 359.0 J/(mol K)
Rotational constants (GHz): 4.438, 1.177, 0.936

15
CSc1ccncc1
C -0.5201 1.4652 -0.8181
C 0.1133 0.5150 -0.0124
N -1.9829 -0.2031 -1.7500
H 2.7505 -0.1362 2.4989
H 0.1016 -1.5913 0.4955
C -0.3321 -0.8012 -0.0978
H 2.3034 -1.1620 1.1271
C -1.3709 -1.0972 -0.9753
C 1.9350 -0.4327 1.8443
S 1.4053 1.0747 1.0253
H -0.2165 2.5025 -0.7921
H -1.7274 -2.1165 -1.0536
C -1.5463 1.0587 -1.6534
H -2.0469 1.7837 -2.2819
H 1.1342 -0.8592 2.4434

## Cc1ccnc(C(C)(C)C)c1, C10H15N

Vibrational wavenumbers, cm⁻¹: 33, 42, 122, 192, 208, 234, 280, 285, 306, 329, 342, 368, 380, 460, 479, 523, 552, 608, 736, 779, 828, 840, 904, 919, 950, 957, 964, 988, 1010, 1018, 1051, 1053, 1064, 1122, 1161, 1245, 1246, 1247, 1275, 1325, 1332, 1392, 1397, 1416, 1423, 1437, 1483, 1495, 1497, 1497, 1497, 1505, 1512, 1512, 1532, 1614, 1650, 3027, 3028, 3032, 3042, 3099, 3101, 3105, 3109, 3111, 3130, 3133, 3133, 3164, 3191, 3202
Zero-point energy: 143.3 kcal/mol
Entropy at 298.15 K (vibrations below 60 cm^-1 counted as 60): 434.0 J/(mol K)
Rotational constants (GHz): 1.999, 0.775, 0.638

26
Cc1ccnc(C(C)(C)C)c1
N 0.3109 1.4870 0.6919
C 0.9140 -1.3133 -1.7231
H -3.6929 -0.6716 2.2709
H 1.2423 2.1132 -1.6260
C -1.5884 0.9715 2.0678
C -0.8735 -0.5673 0.4030
H 1.8087 0.9839 -2.8701
H -2.2489 1.2816 2.8660
C 0.1500 0.3139 0.0604
H -0.0680 -1.3522 -2.1960
H 0.0779 1.1586 -2.5518
C 2.5618 0.0314 -0.4283
H -0.3869 2.7497 2.1497
C 1.1592 0.0296 -1.0427
H 2.6600 -0.7595 0.3169
H -3.2025 -1.7809 0.9846
H 1.6633 -1.4640 -2.5003
C 1.0652 1.1444 -2.0880
H -2.4740 -1.9025 2.5816
C -1.7641 -0.2481 1.4265
H 3.3084 -0.1359 -1.2057
H -0.9862 -1.5048 -0.1218
C -0.5440 1.7939 1.6651
H 2.7624 0.9855 0.0542
H 0.9936 -2.1429 -1.0196
C -2.8485 -1.2012 1.8349

## Cc1ccnc(C2CC2)c1, C9H11N

Vibrational wavenumbers, cm⁻¹: 6, 62, 137, 165, 215, 329, 333, 419, 457, 521, 553, 598, 742, 759, 793, 832, 837, 886, 894, 925, 955, 988, 1008, 1019, 1051, 1063, 1074, 1079, 1123, 1141, 1197, 1208, 1224, 1267, 1274, 1325, 1409, 1417, 1449, 1477, 1496, 1498, 1507, 1530, 1612, 1656, 3043, 3111, 3133, 3145, 3149, 3168, 3172, 3193, 3200, 3232, 3245
Zero-point energy: 111.9 kcal/mol
Entropy at 298.15 K (vibrations below 60 cm^-1 counted as 60): 396.3 J/(mol K)
Rotational constants (GHz): 2.501, 0.972, 0.744

21
Cc1ccnc(C2CC2)c1
C -1.6155 -1.5753 -1.0659
H -2.7173 -0.3443 2.6245
H 2.5791 0.1857 0.6928
H 2.7129 1.8519 -1.9239
C -1.4529 -0.2116 0.8944
H -1.2291 0.5744 2.8806
H -2.1576 -2.2762 -1.6879
C 2.1610 1.4151 -1.1064
C 2.7781 0.2724 -0.3651
N -0.4096 -1.2143 -1.5143
C 0.2916 -0.3519 -0.7689
H -3.1571 -1.4477 0.4188
C -0.1982 0.1635 0.4343
H -2.5555 1.2780 1.9626
H 0.4000 0.8551 1.0141
H 1.8478 -0.4665 -2.2380
C -2.1759 -1.1113 0.1132
H 3.7518 -0.0726 -0.6764
C 1.6222 0.0193 -1.3012
C -2.0179 0.3511 2.1649
H 1.5421 2.1051 -0.5522

## Cc1ccnc(F)c1, C6H6FN

Vibrational wavenumbers, cm⁻¹: 22, 198, 231, 297, 458, 464, 519, 571, 598, 748, 769, 839, 883, 960, 989, 1010, 1029, 1064, 1134, 1178, 1280, 1318, 1330, 1419, 1445, 1496, 1498, 1523, 1622, 1661, 3047, 3116, 3139, 3185, 3204, 3210
Zero-point energy: 67.8 kcal/mol
Entropy at 298.15 K (vibrations below 60 cm^-1 counted as 60): 345.6 J/(mol K)
Rotational constants (GHz): 3.897, 1.798, 1.240

14
Cc1ccnc(F)c1
H -1.8138 -1.3783 1.2938
H -2.5971 -0.1731 0.2648
C -0.4571 -0.2262 0.0973
C 0.7190 -0.7455 0.6462
H -1.9549 -1.6537 -0.4383
C -1.7821 -0.8912 0.3217
N 2.0347 0.9912 -0.3625
C 1.9218 -0.1122 0.3926
C 0.9194 1.4538 -0.8611
H -1.2062 1.3871 -1.1387
H 0.6932 -1.6290 1.2679
H 2.8445 -0.4925 0.8091
C -0.3484 0.9157 -0.6826
F 1.0269 2.5539 -1.6104